# Cube of single atoms of Al, Cl and H, Al6H6Cl6, computed

Start (Å):
H 1.80 -0.04 -0.08
Al 3.61 -0.00 0.01
Cl 3.75 1.61 0.04
H 3.82 3.40 0.04
Al 2.48 3.74 -0.08
Cl 0.58 3.86 -0.03
H -0.08 2.76 -0.02
Al -0.04 -0.00 2.81
Cl 2.52 -0.02 3.83
H 3.73 0.58 3.78
Al 3.77 2.37 3.80
Cl 3.41 3.75 3.67
H 1.58 3.66 3.78
Al -0.09 3.54 3.85
Cl 0.00 1.78 3.77
H 3.94 0.08 1.88
Al 3.68 3.84 1.88
Cl 0.07 3.64 1.98

Relaxed: Al4H3Cl2, Al2HCl2 and 2 HCl
Energy released: 43.4 eV, ±2%

Heated to 2200 K, 1.5 ps at each temperature: 2 AlHCl, 2 AlH, 2 AlCl and 2 HCl (hydrogen chloride)

---

# Pair of linked rings of single atoms of Be and O, Be12O12

Start (Å):
Be (2.84, -0.07, 0.04); Be (2.37, 1.38, 0.03); Be (1.40, 2.34, 0.05); Be (0.12, 2.75, 0.07); Be (-1.39, 2.48, 0.04); Be (-2.47, 1.32, -0.05); Be (-2.75, -0.04, 0.10); Be (-2.33, -1.33, 0.07); Be (-1.43, -2.46, 0.04); Be (0.07, -2.73, 0.05); Be (1.35, -2.39, 0.01); Be (2.41, -1.37, -0.02); O (5.79, 0.05, -0.05); O (5.34, 0.04, 1.48); O (4.26, 0.02, 2.40); O (2.92, -0.15, 2.82); O (1.50, 0.01, 2.51); O (0.42, -0.05, 1.43); O (0.24, 0.06, -0.08); O (0.45, 0.03, -1.36); O (1.37, -0.08, -2.50); O (2.93, -0.07, -2.69); O (4.28, -0.05, -2.26); O (5.22, -0.01, -1.38)

Relaxed: Be12O4 and 4 O2 (oxygen)
Energy released: 73.8 eV, ±2%

Relaxed positions (Å):
Be 4.94 0.08 -0.16
Be 3.92 1.87 0.02
Be 1.73 3.44 0.35
Be -0.34 3.65 0.60
Be -2.37 3.08 0.79
Be -3.90 1.61 0.83
Be -4.33 -0.46 0.67
Be -3.49 -2.38 0.35
Be -1.75 -3.53 -0.02
Be 0.34 -3.77 -0.34
Be 2.38 -3.26 -0.61
Be 4.18 -2.25 -0.86
O 5.59 -1.03 0.72
O 6.05 0.82 3.14
O 5.68 1.96 3.27
O 3.04 2.97 0.17
O 0.21 0.23 1.77
O 1.09 -0.43 1.28
O -0.92 0.12 -1.11
O -1.71 0.26 -2.01
O 1.33 -0.24 -3.35
O 2.44 -0.15 -2.88
O 5.00 -1.04 -1.42
O 5.78 -1.89 -0.44

Heated to 2200 K, 1.5 ps at each temperature: Be6O3, Be3O2, Be2O, 3 O2 and Be

---

# Stick-man of single atoms of Al and O, Al8O10

Start (Å):
O 1.96 0.08 -0.01
O -1.02 1.71 0.05
Al -2.10 0.05 -0.05
O -0.99 -1.74 -0.09
Al 0.87 -1.77 -0.04
O 0.02 -3.98 0.04
Al 0.08 -6.02 -0.03
O -0.01 -8.14 0.02
Al -4.72 -0.49 -0.00
O -3.20 -1.75 -0.00
Al 3.11 -1.83 0.08
O 4.73 -0.69 -0.04
Al -3.23 -13.36 0.11
O -2.34 -11.87 -0.03
Al -1.44 -10.29 0.14
O 1.43 -10.37 0.04
Al 2.32 -11.90 -0.08
O 3.36 -13.50 -0.01

Relaxed: Al8O10
Energy released: 28.8 eV, ±2%

---

# Tree of single atoms of C and H, C8H4

Start (Å):
C (0.10, 0.04, -0.01); C (-0.17, 1.01, -0.04); C (-0.04, 2.05, -0.09); C (0.05, 2.98, -0.02); C (-0.08, 4.08, 0.02); C (0.03, 5.21, 0.03); H (-2.21, 2.18, -0.07); H (-1.16, 1.88, -0.02); H (1.10, 1.83, -0.10); H (2.21, 2.22, -0.04); C (-1.40, 3.98, 0.02); C (1.50, 4.05, 0.06)

Relaxed: C8 and 2 H2 (hydrogen)
Energy released: 850 kcal/mol, ±2%

Relaxed positions (Å):
C (0.44, -0.77, -0.13); C (0.32, 0.52, -0.10); C (0.17, 1.79, -0.08); C (0.02, 3.10, -0.06); C (-1.18, 3.96, 0.04); C (-0.03, 5.16, -0.04); H (-2.99, 1.74, 0.63); H (-3.15, 1.86, -0.09); H (3.58, 1.98, -0.16); H (3.30, 2.66, -0.21); C (-1.46, 5.24, 0.06); C (0.90, 4.28, -0.11)